Electron affinities of radicals, calculated (isolated molecules, 298.15 K, ±0.5 kcal/mol)

radical	anion	electron affinity (kcal/mol)
C[C]1CC(N(C)C)OC1=O	C[C-]1CC(N(C)C)OC1=O	37.0
CN(C)C[CH]S(C)=O	CN(C)C[CH-]S(C)=O	40.0
[CH2]S(=O)CCN(C)C	[CH2-]S(=O)CCN(C)C	40.5
[CH2]S(=O)(=O)c1ccc(C=C)[nH]1	C=Cc1ccc(S([CH2-])(=O)=O)[nH]1	56.3
CC(C=Nc1nc([Si](C)(C)C)cnc1C[O])(c1c[nH]cn1)C(F)F	CC(C=Nc1nc([Si](C)(C)C)cnc1C[O-])(c1c[nH]cn1)C(F)F	65.5
C=CC1=CC=C(S(C)(=O)=O)[N]1	C=Cc1ccc(S(C)(=O)=O)[n-]1	70.4
CC(C=Nc1nc([Si](C)(C)C)cnc1CO)(C1=C[N]C=N1)C(F)F	CC(C=Nc1nc([Si](C)(C)C)cnc1CO)(c1c[n-]cn1)C(F)F	82.0
CCC1=C(C#N)C=N[N]1	CCc1[n-]ncc1C#N	86.9